# Car of single atoms of Al, Cl and H, Al9H7Cl10, calculated

Start (Å):
Cl (-5.99, 0.09, 0.03); Cl (-4.22, -0.02, 0.07); Cl (-2.38, 0.00, 0.01); Al (-0.57, -0.06, 0.09); Al (1.14, 0.06, -0.02); H (2.92, 0.05, -0.03); Cl (4.61, -0.04, 0.00); H (6.02, 0.32, -0.03); Al (6.05, 2.11, 0.08); Al (4.50, 2.27, -0.03); Al (2.99, 2.61, -0.05); H (2.15, 4.30, -0.07); Cl (0.75, 4.83, 0.01); Al (-1.11, 4.88, -0.02); Al (-2.67, 4.36, 0.01); Cl (-3.34, 2.86, -0.03); Al (-4.99, 2.44, 0.05); Cl (-6.17, 1.81, 0.00); Al (-1.95, -1.84, -0.02); Cl (-5.35, -1.77, 0.02); Cl (-4.55, -3.27, -0.11); H (-2.79, -3.36, 0.00); H (5.36, -1.95, 0.04); H (1.98, -1.84, 0.03); H (2.83, -3.33, -0.05); Cl (4.49, -3.36, -0.01)

Relaxed: Al3Cl2, Al2HCl, AlCl2, Al2H, AlHCl and 4 other small pieces
Energy released: 10191 kJ/mol, ±2%

Heated to 2200 K, 1.5 ps at each temperature: Al7H2Cl4, AlCl2, Cl2, AlH, 2 HCl and H2 (hydrogen)

---

# Pair of linked rings of single atoms of Mg and O, Mg12O12

Start (Å):
O 4.07 0.06 -0.03
Mg 3.28 1.93 0.05
O 1.95 3.30 -0.05
Mg -0.02 3.94 -0.06
O -1.97 3.67 0.06
Mg -3.39 1.86 -0.04
O -3.83 0.03 0.02
Mg -3.36 -1.98 0.10
O -1.95 -3.52 -0.08
Mg -0.05 -3.92 0.08
O 1.83 -3.19 0.07
Mg 3.27 -1.99 0.01
O 8.18 -0.10 -0.04
Mg 7.49 0.00 1.97
O 6.01 0.05 3.16
Mg 4.02 -0.06 3.91
O 2.00 0.09 3.57
Mg 0.73 0.06 2.02
O 0.26 0.04 -0.09
Mg 0.62 0.01 -1.90
O 1.98 0.08 -3.50
Mg 4.01 -0.08 -3.76
O 5.93 0.10 -3.29
Mg 7.36 0.14 -1.93

Relaxed: Mg12O12
Energy released: 1929 kJ/mol, ±2%

---

# Spiral of single atoms of C, H, N and O, C8H7N7O7

Start (Å):
C (-0.35, 0.70, 0.02); N (-1.16, -0.05, 0.01); O (-0.90, -1.20, -0.13); H (0.10, -1.63, -0.00); C (1.32, -1.52, 0.08); N (2.14, -0.70, 0.03); O (2.39, 0.55, 0.03); H (1.92, 1.56, -0.02); C (1.09, 2.54, -0.01); N (0.07, 2.86, 0.06); O (-1.13, 2.75, -0.02); H (-2.15, 2.21, -0.04); C (-2.97, 1.36, 0.02); N (-3.37, 0.25, -0.01); O (-3.33, -1.03, 0.07); H (-3.09, -2.08, -0.04); C (-2.19, -2.86, 0.14); N (-1.27, -3.65, 0.04); O (-0.23, -3.99, -0.04); H (1.08, -3.94, 0.05); C (2.19, -3.60, 0.07); N (3.05, -2.96, 0.00); O (3.92, -2.06, 0.11); H (4.31, -1.12, 0.06); C (4.48, 0.21, 0.00); N (4.46, 1.47, 0.02); O (4.11, 2.52, 0.05); H (3.37, 3.40, -0.10); C (2.49, 4.25, -0.05)

Relaxed: C2HNO and 6 CHNO
Energy released: 25.4 eV, ±2%

---

# Stick-man of single atoms of H, Na and O, Na12H4O3

Start (Å):
Na 1.87 -0.12 -0.06
Na 0.95 1.68 -0.16
Na -1.07 1.73 0.03
Na -1.96 -0.10 -0.06
Na -1.03 -1.75 0.06
Na 0.97 -1.66 0.02
O 0.01 -3.86 -0.02
O 0.07 -5.82 -0.04
O -0.03 -7.85 0.01
H -4.51 -2.71 0.07
H -2.61 -3.11 0.07
H 2.69 -3.70 0.12
H 4.49 -3.53 0.09
Na -3.24 -12.88 -0.04
Na -2.31 -11.45 0.01
Na -1.32 -10.00 0.00
Na 1.49 -9.87 -0.05
Na 2.32 -11.40 -0.03
Na 3.19 -12.84 -0.05

Relaxed: Na6O2, Na6O and 2 H2 (hydrogen)
Energy released: 3201 kJ/mol, ±2%

Relaxed positions (Å):
Na (4.73, 1.74, -0.18); Na (1.32, 2.41, -0.30); Na (-0.97, 4.95, 0.36); Na (-2.23, 1.91, -0.51); Na (-1.18, -1.40, -0.02); Na (2.74, -1.04, -0.09); O (0.86, -2.00, 0.74); O (0.86, -2.19, -0.60); O (-1.06, -10.90, 0.07); H (-1.94, -3.99, 0.17); H (-1.19, -3.97, 0.14); H (3.03, -3.80, 0.09); H (3.77, -3.82, 0.16); Na (-5.80, -14.42, -0.14); Na (-2.70, -14.77, -0.12); Na (-3.10, -10.97, -0.05); Na (0.57, -9.73, -0.16); Na (-0.17, -12.76, 0.39); Na (2.43, -14.48, 0.01)

Heated to 2200 K, 1.5 ps at each temperature: Na6O2, Na4O, 2 H2 (hydrogen) and 2 Na